Electron affinities of radicals, computed (isolated molecules, 298.15 K, from a machine-learned potential, ±0.5 kcal/mol):

radical: anion, electron affinity (kcal/mol)
CC#CCNC(=O)[CH]O: CC#CCNC(=O)[CH-]O, 26.0
[CH2]C(=O)NCC#CC: [CH2-]C(=O)NCC#CC, 36.5
CC(=O)CC(=O)N[CH]C#N: CC(=O)CC(=O)N[CH-]C#N, 43.1
C=CCNC(=O)[CH]c1ccccc1: C=CCNC(=O)[CH-]c1ccccc1, 43.6
CC#C[CH]C(=O)NCF: CC#C[CH-]C(=O)NCF, 45.8
CC(=O)CC(=O)N[CH]C(=O)O: CC(=O)CC(=O)N[CH-]C(=O)O, 48.1
CC#CCNC(=O)C[O]: CC#CCNC(=O)C[O-], 59.9
CC#CC[N]C(C)=O: CC#CC[N-]C(C)=O, 64.6
[CH2]C(=O)CC(=O)NCC#N: [CH2-]C(=O)CC(=O)NCC#N, 66.0
C=CC[N]C(=O)Cc1ccccc1: C=CC[N-]C(=O)Cc1ccccc1, 67.8
[CH2]C(=O)CC(=O)NCC(=O)O: [CH2-]C(=O)CC(=O)NCC(=O)O, 72.5
CC#CCC(=O)[N]CF: CC#CCC(=O)[N-]CF, 72.7
CC(=O)[CH]C(=O)NCC#N: CC(=O)[CH-]C(=O)NCC#N, 73.8
CC#CC[N]C(=O)CO: CC#CC[N-]C(=O)CO, 74.6
CC(=O)[CH]C(=O)NCC(=O)O: CC(=O)[CH-]C(=O)NCC(=O)O, 81.2
CC(=O)CC(=O)[N]CC#N: CC(=O)CC(=O)[N-]CC#N, 84.8
CC(=O)CC(=O)[N]CC(=O)O: CC(=O)CC(=O)[N-]CC(=O)O, 91.8
CC(=O)CC(=O)NCC([O])=O: CC(=O)CC(=O)NCC(=O)[O-], 95.5